# Computed effects of one substituent (gas phase, 298.15 K, ±0.6 kcal/mol)

## Bond dissociation enthalpy

substituent: molecule | product | bond dissociation enthalpy (kcal/mol)
methoxy: COC(C)(C)C | [CH2]C(C)(C)OC + [H] | 102.0
carbamoyl: CC(C)(C)C(N)=O | [CH2]C(C)(C)C(N)=O + [H] | 100.5
hydroxy: tert-butanol, CC(C)(C)O | [CH2]C(C)(C)O + [H] | 102.5
cyclopropyl: tert-butylcyclopropane, CC(C)(C)C1CC1 | [CH2]C(C)(C)C1CC1 + [H] | 102.5
ethynyl: tert-butylacetylene, C#CC(C)(C)C | C#CC([CH2])(C)C + [H] | 103.2
isopropyl: CC(C)C(C)(C)C | [CH2]C(C)(C)C(C)C + [H] | 101.6
hydroxymethyl: CC(C)(C)CO | [CH2]C(C)(C)CO + [H] | 101.7
dimethylamino: CN(C)C(C)(C)C | [CH2]C(C)(C)N(C)C + [H] | 101.3

acetamido: CC(=O)NC(O)C(=O)OCc1ccccc1 | CC(=O)NC(O)C(=O)O[CH]c1ccccc1 + [H] | 87.7
acetoxy: CC(=O)OC(O)C(=O)OCc1ccccc1 | CC(=O)OC(O)C(=O)O[CH]c1ccccc1 + [H] | 87.2
bromo: O=C(OCc1ccccc1)C(O)Br | O=C(O[CH]c1ccccc1)C(O)Br + [H] | 93.0
dimethylamino: CN(C)C(O)C(=O)OCc1ccccc1 | CN(C)C(O)C(=O)O[CH]c1ccccc1 + [H] | 87.3
methylthio: CSC(O)C(=O)OCc1ccccc1 | CSC(O)C(=O)O[CH]c1ccccc1 + [H] | 86.5
fluoro: O=C(OCc1ccccc1)C(O)F | O=C(O[CH]c1ccccc1)C(O)F + [H] | 87.4
methylsulfonyl: CS(=O)(=O)C(O)C(=O)OCc1ccccc1 | CS(=O)(=O)C(O)C(=O)O[CH]c1ccccc1 + [H] | 87.5
methoxy: COC(O)C(=O)OCc1ccccc1 | COC(O)C(=O)O[CH]c1ccccc1 + [H] | 86.9

## Deprotonation enthalpy

substituent: molecule | product | deprotonation enthalpy (kcal/mol)
trifluoromethyl: COC(=O)C1CCN(C(F)(F)F)C(=O)C1 | COC(=O)C1[CH-]C(=O)N(C(F)(F)F)CC1 | 355.6
nitro: COC(=O)C1CCN([N+](=O)[O-])C(=O)C1 | COC(=O)C1[CH-]C(=O)N([N+](=O)[O-])CC1 | 349.4
cyano: COC(=O)C1CCN(C#N)C(=O)C1 | COC(=O)C1[CH-]C(=O)N(C#N)CC1 | 349.6
acetoxy: COC(=O)C1CCN(OC(C)=O)C(=O)C1 | COC(=O)C1[CH-]C(=O)N(OC(C)=O)CC1 | 357.0
hydroxy: COC(=O)C1CCN(O)C(=O)C1 | COC(=O)C1[CH-]C(=O)N(O)CC1 | 360.2
aminomethyl: COC(=O)C1CCN(CN)C(=O)C1 | COC(=O)C1[CH-]C(=O)N(CN)CC1 | 365.9
methoxy: COC(=O)C1CCN(OC)C(=O)C1 | COC(=O)C1[CH-]C(=O)N(OC)CC1 | 363.9
benzyl: COC(=O)C1CCN(Cc2ccccc2)C(=O)C1 | COC(=O)C1[CH-]C(=O)N(Cc2ccccc2)CC1 | 365.7